Geometry (calculated, gas phase, Å, at the energy minimum)

**CC[C@H]1O[C@H]2CNCC[C@@]23CCC[C@@H]3S1, C12H21NOS**

36
C12H21NOS
C -0.0657 0.4686 -0.7732
C -2.1822 -0.5212 -1.3346
C 0.8041 2.6767 -1.5463
O 1.1663 -0.6532 0.9849
H 0.4690 -0.1141 2.8485
C 2.2883 1.1719 -0.2856
H -0.8645 2.3852 -0.1742
H 0.7595 -1.1835 -1.9049
H -1.5724 0.0734 -3.3586
H -0.6715 -1.4640 -0.2365
C -1.2524 -0.6180 -2.5811
H -2.8547 -1.3715 -1.2455
N 1.9987 2.5472 -0.7059
C 0.2045 -0.7782 2.0183
H 0.5840 3.7400 -1.6367
C -0.4525 1.9199 -1.0738
H 2.6400 0.5980 -1.1448
C -0.5886 -2.4415 3.7438
H 0.7340 0.3065 -2.8369
H 3.0873 1.1926 0.4544
H -1.2855 -1.6176 -3.0101
H 0.6595 1.3129 1.0245
H -2.7851 0.3861 -1.3549
H -1.6335 -2.1675 3.6063
C 1.0209 0.5791 0.2924
S -1.5051 -0.1994 1.5030
H 1.2463 -2.5137 2.6074
H -0.1948 -2.8375 1.6549
C 0.1889 -0.2736 -2.0961
C 0.2033 -2.2233 2.4648
H -0.5497 -3.4861 4.0462
H 1.0708 2.3320 -2.5466
C -1.1435 -0.4784 -0.2342
H 1.8730 3.1089 0.1271
H -1.2124 1.9855 -1.8559
H -0.1841 -1.8424 4.5602

Rotational constants (GHz): 0.844, 0.447, 0.356

**CC[C@H]1OC[C@@H](C(=O)c2ccccc2OC(F)(F)F)C[C@H]1OCO, C16H19F3O5**

43
C16H19F3O5
C -2.2237 -0.7683 -0.5131
C 1.9011 -0.6223 1.4047
H 3.8048 2.0084 2.4047
C -1.9732 0.7685 -2.5386
H -2.1034 -0.4077 2.5274
H -2.9735 1.1241 -2.2781
H 0.5144 -2.6817 0.0115
F 1.9508 3.4959 1.8042
O -1.8607 0.4127 0.1990
C 0.3837 -0.8540 -1.1238
C -1.5170 -1.9804 0.0781
C 0.9877 2.5795 1.6683
H 0.3473 0.2050 -0.8572
O -0.2076 -0.9742 2.3807
C 4.2537 -1.0614 1.0287
O 1.2299 1.4595 2.3776
H -2.4440 -1.3212 -2.5543
C 0.4751 -1.0907 1.3849
O -2.9728 -0.1788 2.1733
H -1.8642 1.8326 -4.4216
C 2.2496 0.6283 1.9146
H 1.3885 -1.0854 -1.4689
H -3.7639 0.9697 0.7516
H -1.2725 1.4322 -2.0318
C -1.7665 0.8157 -4.0448
O -0.4834 -1.1272 -2.2039
C -1.8111 -0.6357 -1.9843
H -1.7266 -2.8427 -0.5554
C 3.5711 1.0371 1.9974
H -2.3749 1.7177 1.6024
H -3.3092 -0.8915 -0.4655
H -2.5006 0.1952 -4.5605
C 4.5750 0.1841 1.5532
C -0.0088 -1.7239 0.0940
C -2.7804 0.7923 1.1932
H -1.8829 -2.1916 1.0786
F 0.8631 2.3398 0.3641
F -0.1383 3.1014 2.1158
H 2.6758 -2.4267 0.5463
H 5.6067 0.4968 1.6203
H 5.0333 -1.7249 0.6849
C 2.9240 -1.4545 0.9490
H -0.7762 0.4478 -4.3064

Rotational constants (GHz): 0.326, 0.193, 0.174

**CC[C@H]1OC[C@](C)(NC)[C@@H]2CNCC[C@@H]2[C@@H]1CNc1ccsc1, C18H31N3OS**

54
C18H31N3OS
H -2.0381 -2.1224 -2.0628
H 2.2000 3.4135 -1.8296
H 1.7842 5.4142 2.2204
C -0.0710 -0.1690 -1.6853
H -2.3387 1.1031 1.9548
H -1.8904 0.9188 -1.9106
H -4.2038 0.0136 -2.4197
H 0.3038 1.7982 -2.4127
H 2.0858 -0.7798 2.1312
C 1.9115 3.6604 -0.8230
H -4.1643 -1.1748 -1.1275
C -2.3599 -1.1122 -2.3254
H -1.8769 -2.0647 0.0779
H 0.3652 0.2899 2.6571
C 1.9811 -0.6934 1.0468
H -2.0904 -0.9733 -3.3745
H -1.4392 -1.8893 3.2720
H 1.8438 -1.7082 -2.6622
H -0.0566 1.3562 0.4476
H -2.0465 0.1419 3.4184
N 0.2467 1.9145 -0.3495
S 2.5968 5.0331 -0.0446
H 1.9372 0.3710 0.8114
H -4.3896 -1.7002 -2.7969
H 3.3037 -2.1988 0.7383
C -1.5967 -0.0598 -1.5223
C 0.5412 -1.3873 -0.9539
H -2.6873 -1.1516 1.3373
C -0.6497 -2.1307 2.5611
C 0.8788 3.6642 1.2579
C -3.8672 -0.9897 -2.1581
H -0.1544 -2.1989 -1.1851
C 1.8779 -1.8441 -1.5781
C 0.9996 3.0194 -0.0165
H 0.2930 -2.2008 3.1059
H 3.1851 -0.1301 -1.2951
H 1.6922 1.0822 -1.6263
H 1.9742 -2.9203 -1.4012
C -0.5456 -1.0742 1.4541
C 3.1282 -1.1795 -1.0054
H 0.2085 3.3218 2.0319
H 4.0170 -1.6642 -1.4102
N 3.1966 -1.2327 0.4492
H -0.8658 -3.1140 2.1395
N -0.4150 0.2830 2.0138
C 0.6043 1.1971 -1.5457
H 0.9023 -2.4729 0.7879
C 1.6847 4.7561 1.3740
C 0.7036 -1.4122 0.5850
H -1.2907 1.7228 3.2264
H 0.0644 -0.4188 -2.7444
C -1.8432 -1.1310 0.6447
O -2.0401 0.0012 -0.1702
C -1.5903 0.8228 2.6924

Rotational constants (GHz): 0.315, 0.174, 0.165

**CC[C@H]1OC[C@@](C)(NC)[C@H]2CNCC[C@H]2[C@H]1CNc1ccsc1, C18H31N3OS**

54
C18H31N3OS
C 2.6181 -0.9776 -4.1851
H -1.4567 -1.7407 1.1390
H -1.1239 1.2676 -1.3617
H 2.3592 0.2856 0.3573
H 2.6006 -1.0746 -0.7388
N 0.9348 -1.7903 -2.5367
H -3.3472 2.4031 1.2507
C 0.7505 -1.1380 0.3127
H 2.8992 -2.6033 1.2170
H 3.9867 -0.8436 -5.8944
C 0.5195 -0.4549 -2.1285
C -0.7184 0.8953 -0.4087
H 2.8803 -0.0737 -3.6590
C -0.1539 -0.4922 -0.7597
S 2.5995 -2.8436 -5.9286
C -0.3665 3.3147 0.0399
C 3.2139 -1.3605 -5.3521
H 0.6685 -2.2283 0.2027
H 1.1491 1.9612 -0.6677
C 0.3041 1.9444 0.0261
O 0.3193 -0.7880 1.6218
C 3.0279 -1.5242 1.3145
H -2.0852 1.8031 3.1416
H -0.6851 3.5748 -0.9750
H 0.8527 -3.8180 -4.5255
N -1.3358 1.1662 2.8953
C -1.0394 -1.0510 1.8782
N -1.5376 3.3635 0.9068
H 0.1114 0.0684 3.9327
C -2.5054 2.3272 0.5596
H -2.7171 0.2919 -0.0394
C -3.3006 -0.2245 2.3192
C -1.9671 0.8801 0.5055
H 4.0905 -1.3050 1.2204
H 0.3326 4.0851 0.3656
H 0.6836 1.7105 1.0207
C 2.2291 -0.7906 0.2453
H -1.2078 3.1749 1.8448
H -1.1049 -1.5514 2.8464
H 0.1661 -2.4434 -2.4900
H -3.6855 -1.0026 1.6581
C -1.8886 0.2159 1.9066
H -2.9001 2.5736 -0.4304
H -1.5065 -0.0999 4.6398
H -0.1674 -0.0031 -2.8556
C 1.5118 -2.9702 -4.6108
H 1.4022 0.1815 -2.0857
C -0.8207 0.5914 4.1341
H -3.2973 -0.6168 3.3365
H 2.7035 -1.2354 2.3113
C 1.6304 -1.9122 -3.7451
H -1.0285 -1.1464 -0.8761
H -3.9934 0.6162 2.2838
H -0.6047 1.4078 4.8205

Rotational constants (GHz): 0.475, 0.113, 0.106

**CC[C@H]1OC[C@H]2C[C@H](Cl)[C@@H]3[C@@H](Cl)OCC[C@@]23N1C, C13H21Cl2NO2**

39
C13H21Cl2NO2
H 0.9151 1.4055 -0.8313
H 1.4006 -1.7544 2.3280
H 0.1038 1.4670 2.5196
C -1.3485 1.5695 -2.0796
H -0.2767 0.1819 -3.3204
Cl -1.1166 3.1906 -1.3500
C 1.8528 -0.4077 -1.3154
H -0.0965 -2.1849 0.1299
C 3.3208 -0.7832 2.5785
C -0.7882 -1.6226 -0.4865
C -2.2494 -1.7947 0.0275
C -0.3159 1.4263 1.5156
H -3.0227 1.3574 0.4596
H 3.7387 0.2244 2.5845
H 3.5536 -1.2454 3.5364
H -1.9975 -0.3046 -1.8178
C 0.6391 0.4854 -1.3562
C -2.9050 0.4778 -0.1616
H 3.8196 -1.3501 1.7952
H 1.7668 -1.2642 -1.9848
O -2.8049 -0.6264 0.6557
O 1.9324 -0.9502 0.0073
H 0.0981 2.2674 0.9442
H -2.2968 -2.5544 0.8000
H -1.3883 1.5615 1.6123
H -2.1080 1.7099 -2.8421
C 1.4547 -0.0954 1.0253
C 1.8190 -0.7473 2.3423
H 1.9711 0.8794 0.9422
C -0.0288 0.9911 -2.6285
H 1.3177 -0.2066 3.1453
C -0.4514 -0.1236 -0.4542
H -2.9168 -2.0925 -0.7845
H 0.5592 1.7358 -3.1607
H -0.7307 -2.0088 -1.5086
N -0.0184 0.1252 0.9443
C -1.7330 0.4795 -1.0983
H 2.7729 0.1348 -1.5533
Cl -4.4420 0.4468 -1.1600

Rotational constants (GHz): 0.550, 0.271, 0.232

**CC[C@H]1OC[C@H]2C[C@@H](Cl)[C@H]3[C@H](Cl)OCC[C@@]23N1C, C13H21Cl2NO2**

39
C13H21Cl2NO2
C -1.3716 1.6573 2.2627
C -0.1494 1.5810 1.3432
H 1.8041 0.9494 -0.3367
H 2.1323 -3.7811 -1.5645
C 0.3202 -2.9955 -0.6771
C 0.8211 1.1115 -0.7934
H -1.7449 -0.2804 -1.0731
C 0.7290 -1.5377 -0.6679
H -1.8667 1.4703 -0.8608
H 0.9906 3.4200 1.1416
H 0.7548 -0.6798 2.5456
H 0.0364 0.8016 -2.7876
N 0.1798 -0.8484 0.5307
C -2.6230 0.3510 0.7745
H 0.8660 -3.3929 -2.7288
C 0.1692 2.9359 0.6226
H 0.7355 -4.8400 -1.7290
O 0.2664 -0.9765 -1.8691
Cl -1.1392 4.1607 0.6579
C -0.2042 0.5411 0.1964
H 0.4982 -3.4130 0.3139
H -0.7576 -3.0208 -0.8436
H -3.6467 0.3133 0.4134
H -2.4054 -0.5577 1.3401
H -0.2940 2.8238 -1.4843
H 1.4385 -2.0381 1.6753
H 1.3935 3.2002 -1.1658
H 2.0962 -0.4271 1.3976
H 1.8332 -1.4580 -0.6478
H -1.4083 2.6146 2.7699
C 1.0555 -3.7998 -1.7376
C -1.6389 0.5287 -0.3560
O -2.5790 1.4824 1.6472
C 0.7492 0.3436 -2.1019
C 1.1675 -0.9874 1.5923
H 1.7256 0.2984 -2.5946
H 0.7149 1.3811 1.9735
Cl -1.1963 0.4643 3.6496
C 0.5474 2.6039 -0.8285

Rotational constants (GHz): 0.540, 0.282, 0.222